Geometry (calculated, isolated molecules, Å, at the energy minimum)

**CO[C@H]1CC[C@H](CN2CCCS2)S1, C9H17NOS2**

30
C9H17NOS2
H -3.3130 -3.3579 -1.7590
H -2.7114 0.3529 -2.2452
H 1.6329 -1.1491 1.3321
H -3.1823 -1.5350 -3.7718
C 2.8501 1.7832 3.6658
C -1.9176 -0.3868 -2.4288
H 3.3313 0.2198 0.2003
H -0.6334 -0.5333 1.4617
O 2.8586 0.9580 2.5204
H -1.1964 0.0376 -3.1280
S 0.3514 1.6374 1.7242
C -2.5155 -1.6866 -2.9244
H 1.2002 -1.1992 -0.3834
S -2.3302 -1.7404 -0.2663
H 2.0744 1.1212 -0.6596
H 1.8335 1.9176 4.0411
H 3.4534 1.2866 4.4194
C 1.3054 -0.5493 0.4845
H 2.5208 2.5276 1.2431
C -0.8514 0.4563 -0.4313
C -0.0376 0.1023 0.8072
H -0.2498 1.0880 -1.0891
H -4.2791 -1.8749 -1.6662
H -1.7122 -2.3570 -3.2249
C 2.1579 1.5147 1.4404
C 2.3046 0.5781 0.2574
H -1.7409 1.0298 -0.1348
C -3.2693 -2.2725 -1.7311
H 3.2824 2.7634 3.4418
N -1.2168 -0.7328 -1.1955

Rotational constants (GHz): 1.882, 0.264, 0.258

**CO[C@H]1CC[C@H](CO)[C@@H]1Cl, C7H13ClO2**

23
C7H13ClO2
H 0.6694 1.6636 3.1240
H 2.3594 1.1441 -0.4404
H -2.8375 -1.4727 -0.5779
H 0.3250 -1.5438 -0.0115
C 0.4697 1.0883 0.5675
H 0.1777 2.0805 0.9229
H 1.7637 -0.7686 -1.7275
Cl -1.9212 1.2700 -0.7030
H 0.4967 0.1747 -2.4938
O 1.2222 0.4203 1.5641
C -0.1579 -0.8479 -0.7016
H 1.3647 0.0827 3.5478
C 0.7002 0.6020 2.8639
H 1.0874 2.0383 -1.2656
H -1.2881 -0.1502 1.0479
C -0.7457 0.2373 0.1918
H -0.3055 0.1868 2.9671
C 0.9126 -0.1207 -1.5296
H -0.6633 -2.4536 -2.0261
O -2.2072 -2.1741 -0.7548
C -1.1619 -1.6175 -1.5374
H -1.5668 -0.9682 -2.3171
C 1.3064 1.1286 -0.7107

Rotational constants (GHz): 1.439, 0.806, 0.782

**CO[C@H]1CC[C@H](CO)C[C@H]1CN, C9H19NO2**

31
C9H19NO2
C -1.4462 0.7553 0.4944
H -3.5003 2.4594 0.3791
H 1.3001 -0.6572 -2.1774
H -3.5081 0.1882 0.7365
H 1.7507 1.9960 1.0309
H 2.8051 -2.0594 -0.7495
C -2.7824 0.8568 1.2100
H -0.7092 -1.3505 -3.4036
H -1.5891 1.1305 -0.5266
H 0.6364 -1.9350 -0.1528
H 3.3035 -1.6894 0.9152
H -2.6666 0.5394 2.2474
C -1.0058 -0.7041 0.4224
H 0.9435 1.8457 -0.5176
C 0.9802 1.4409 0.4961
H -0.6730 2.6429 1.2020
C -0.3739 1.5958 1.1787
H -1.7548 -1.3021 -0.0970
H -0.2944 1.2684 2.2215
C 0.3465 -0.8848 -0.2731
H -0.9286 -1.0903 1.4449
H 1.4997 -0.3946 1.4600
O -3.2890 2.1825 1.2722
C 0.2848 -0.6130 -1.7731
C 3.2948 -1.3159 -0.1139
O 2.6711 -0.0562 -0.1907
N -0.6429 -1.5487 -2.4142
H -0.2834 -2.4925 -2.3376
H -0.0840 0.3953 -1.9610
H 4.3185 -1.1869 -0.4542
C 1.3967 -0.0167 0.4309

Rotational constants (GHz): 1.405, 0.569, 0.454